# Bond lengths and angles (calculated, gas phase, atoms numbered as in the SMILES, hydrogens last)

## C1CC[C@H]2COO[C@@]23CCC[C@@H]3C1

bond	length (Å)
C1-C2	1.540
C2-C3	1.538
C3-C4	1.518
C4-C5	1.510
C5-O6	1.444
O6-O7	1.495
O7-C8	1.431
C8-C9	1.527
C9-C10	1.556
C10-C11	1.554
C11-C12	1.525
C12-C13	1.520
C13-C1	1.540
C8-C4	1.510
C12-C8	1.518

angle	value (degrees)
C2-C1-C13	119.4
C1-C2-C3	118.5
C2-C3-C4	108.6
C3-C4-C5	124.5
C3-C4-C8	116.7
C5-C4-C8	99.0
C4-C5-O6	102.9
C5-O6-O7	107.3
O6-O7-C8	102.1
O7-C8-C9	106.8
O7-C8-C4	99.3
O7-C8-C12	112.3
C9-C8-C4	122.9
C9-C8-C12	101.0

## COCCC(=O)NCCN

bond	length (Å)
C1-O2	1.412
O2-C3	1.418
C3-C4	1.515
C4-C5	1.520
C5=O6	1.222
C5-N7	1.355
N7-C8	1.449
C8-C9	1.526
C9-N10	1.455

angle	value (degrees)
C1-O2-C3	111.6
O2-C3-C4	109.6
C3-C4-C5	116.1
C4-C5-O6	121.3
C4-C5-N7	115.4
O6-C5-N7	123.3
C5-N7-C8	122.2
N7-C8-C9	112.8
C8-C9-N10	115.3